## Computed conformers (gas phase, atoms numbered as in the SMILES, hydrogens last, from a machine-learned potential, ±0.1 kcal/mol)

### CC(C)(C)/C=C/[C@@H]1C[C@@H]1CO

| conformer | shape | relative energy (kcal/mol) |
| --- | --- | --- |
| 1 | C1-C2-C5-C6 -124°; C5-C6-C7-C8 -159°; C8-C9-C10-O11 -144°; C9-C10-O11-H29 55° | 0.00 |
| 2 | C1-C2-C5-C6 -120°; C5-C6-C7-C8 -25°; C8-C9-C10-O11 81°; C9-C10-O11-H29 -52° | 1.81 |
| 3 | C1-C2-C5-C6 1°; C5-C6-C7-C8 -23°; C8-C9-C10-O11 -152°; C9-C10-O11-H29 -176° | 1.90 |
| 4 | C1-C2-C5-C6 1°; C5-C6-C7-C8 132°; C8-C9-C10-O11 -24°; C9-C10-O11-H29 -65° | 2.65 |
| 5 | C1-C2-C5-C6 -1°; C5-C6-C7-C8 116°; C8-C9-C10-O11 -158°; C9-C10-O11-H29 -62° | 3.02 |

### CC(C)(C)/C=C/[C@@H]1C[C@H]1CO

| conformer | shape | relative energy (kcal/mol) |
| --- | --- | --- |
| 1 | C1-C2-C5-C6 121°; C5-C6-C7-C8 96°; C8-C9-C10-O11 153°; C9-C10-O11-H29 -51° | 0.00 |
| 2 | C1-C2-C5-C6 -120°; C5-C6-C7-C8 -21°; C8-C9-C10-O11 152°; C9-C10-O11-H29 -52° | 0.08 |
| 3 | C1-C2-C5-C6 -121°; C5-C6-C7-C8 -23°; C8-C9-C10-O11 -83°; C9-C10-O11-H29 50° | 0.13 |
| 4 | C1-C2-C5-C6 -121°; C5-C6-C7-C8 99°; C8-C9-C10-O11 154°; C9-C10-O11-H29 176° | 1.18 |
| 5 | C1-C2-C5-C6 122°; C5-C6-C7-C8 31°; C8-C9-C10-O11 34°; C9-C10-O11-H29 179° | 1.94 |

### CC(C)(C)/C=C\[C@@H]1C[C@@H]1CO

| conformer | shape | relative energy (kcal/mol) |
| --- | --- | --- |
| 1 | C1-C2-C5-C6 123°; C5-C6-C7-C8 178°; C8-C9-C10-O11 -143°; C9-C10-O11-H29 64° | 0.00 |
| 2 | C1-C2-C5-C6 6°; C5-C6-C7-C8 157°; C8-C9-C10-O11 -27°; C9-C10-O11-H29 -69° | 1.44 |
| 3 | C1-C2-C5-C6 129°; C5-C6-C7-C8 164°; C8-C9-C10-O11 87°; C9-C10-O11-H29 -50° | 1.69 |
| 4 | C1-C2-C5-C6 -22°; C5-C6-C7-C8 176°; C8-C9-C10-O11 -157°; C9-C10-O11-H29 -177° | 2.06 |

### CC(C)(C)/C=C\[C@@H]1C[C@H]1CO

| conformer | shape | relative energy (kcal/mol) |
| --- | --- | --- |
| 1 | C1-C2-C5-C6 -121°; C5-C6-C7-C8 -148°; C8-C9-C10-O11 152°; C9-C10-O11-H29 -48° | 0.00 |
| 2 | C1-C2-C5-C6 -3°; C5-C6-C7-C8 -144°; C8-C9-C10-O11 153°; C9-C10-O11-H29 -48° | 0.00 |
| 3 | C1-C2-C5-C6 121°; C5-C6-C7-C8 -147°; C8-C9-C10-O11 -83°; C9-C10-O11-H29 52° | 0.14 |
| 4 | C1-C2-C5-C6 64°; C5-C6-C7-C8 -154°; C8-C9-C10-O11 149°; C9-C10-O11-H29 174° | 0.33 |

### CC(C)(C)/C=C/[C@@H]1C[C@@H]1Cl

| conformer | shape | relative energy (kcal/mol) |
| --- | --- | --- |
| 1 | C1-C2-C5-C6 -121°; C5-C6-C7-C8 -146° | 0.00 |
| 2 | C1-C2-C5-C6 119°; C5-C6-C7-C8 128° | 2.42 |

### CC(C)(C)/C=C\[C@@H]1C[C@@H]1Cl

| conformer | shape | relative energy (kcal/mol) |
| --- | --- | --- |
| 1 | C1-C2-C5-C6 -1°; C5-C6-C7-C8 -148° | 0.00 |
| 2 | C1-C2-C5-C6 127°; C5-C6-C7-C8 158° | 0.16 |